## Enthalpies of homolysis of Cn1c(N)nnc1O (calculated, isolated molecules, 298.15 K, ±1.9 kJ/mol)

bond: radicals formed, enthalpy of homolysis (kJ/mol)
C-N: methyl radical ([CH3]) + NC1=NN=C(O)[N]1, 267.5
O-H: Cn1c(N)nnc1[O] + hydrogen atom ([H]), 310.4
N-H: Cn1c([NH])nnc1O + hydrogen atom ([H]), 350.4
C-H: [CH2]n1c(N)nnc1O + hydrogen atom ([H]), 400.0
C-N: Cn1[c]nnc1O + amino radical ([NH2]), 467.6
C-O: Cn1[c]nnc1N + hydroxyl radical ([OH]), 500.6